Computed positions (Å), molecules relaxed and distorted. Atoms in the order of the SMILES, hydrogens last

## C#CCCC(=O)OCC1CC1

0.337 eV higher:
atom	x (Å)	y (Å)	z (Å)
C1	4.506	-1.216	-2.485
C2	3.638	-1.237	-1.654
C3	2.570	-1.245	-0.662
C4	1.310	-0.687	-1.233
C5	0.222	-0.679	-0.206
O6	0.322	-0.966	0.914
O7	-0.954	-0.275	-0.791
C8	-2.087	-0.182	0.075
C9	-2.200	1.250	0.609
C10	-2.931	1.437	1.904
C11	-1.410	1.683	1.851
H12	5.304	-1.213	-3.234
H13	2.871	-0.660	0.198
H14	2.448	-2.307	-0.338
H15	0.969	-1.278	-2.116
H16	1.455	0.298	-1.615
H17	-2.015	-0.875	0.917
H18	-2.961	-0.401	-0.518
H19	-2.362	1.985	-0.128
H20	-3.517	2.318	2.000
H21	-3.288	0.608	2.442
H22	-0.767	0.932	2.271
H23	-1.088	2.665	1.868

Relaxed:
atom	x (Å)	y (Å)	z (Å)
C1	4.541	-1.229	-2.491
C2	3.671	-1.248	-1.658
C3	2.593	-1.254	-0.671
C4	1.297	-0.707	-1.258
C5	0.192	-0.677	-0.235
O6	0.319	-0.980	0.924
O7	-0.957	-0.268	-0.794
C8	-2.092	-0.138	0.087
C9	-2.215	1.259	0.605
C10	-2.928	1.462	1.913
C11	-1.442	1.662	1.828
H12	5.317	-1.218	-3.215
H13	2.883	-0.660	0.195
H14	2.433	-2.268	-0.307
H15	0.968	-1.302	-2.109
H16	1.439	0.308	-1.630
H17	-1.988	-0.846	0.908
H18	-2.947	-0.410	-0.526
H19	-2.364	2.015	-0.153
H20	-3.558	2.332	2.011
H21	-3.286	0.583	2.427
H22	-0.809	0.912	2.275
H23	-1.068	2.673	1.872

## Cl[C@H](Cc1cccs1)Oc1ccccc1

0.516 eV higher:
atom	x (Å)	y (Å)	z (Å)
Cl1	2.210	0.650	-2.371
C2	1.304	0.665	-0.871
C3	2.039	1.314	0.274
C4	1.212	1.609	1.470
C5	0.853	2.854	1.980
C6	0.011	2.774	3.105
C7	-0.257	1.517	3.454
S8	0.469	0.388	2.450
O9	0.966	-0.641	-0.422
C10	-0.093	-1.300	-1.008
C11	-0.785	-0.868	-2.181
C12	-1.820	-1.615	-2.663
C13	-2.211	-2.836	-2.080
C14	-1.531	-3.193	-0.881
C15	-0.480	-2.478	-0.414
H16	0.327	1.192	-1.070
H17	2.477	2.258	-0.129
H18	2.873	0.641	0.541
H19	1.191	3.824	1.530
H20	-0.330	3.684	3.642
H21	-0.843	1.184	4.320
H22	-0.424	0.062	-2.672
H23	-2.308	-1.230	-3.543
H24	-3.011	-3.396	-2.399
H25	-1.787	-4.138	-0.452
H26	0.047	-2.793	0.463

Relaxed:
atom	x (Å)	y (Å)	z (Å)
Cl1	2.241	0.640	-2.358
C2	1.250	0.654	-0.844
C3	2.042	1.316	0.265
C4	1.191	1.606	1.463
C5	0.861	2.841	1.951
C6	0.030	2.785	3.103
C7	-0.256	1.502	3.469
S8	0.472	0.365	2.416
O9	0.954	-0.634	-0.437
C10	-0.099	-1.296	-1.025
C11	-0.759	-0.858	-2.166
C12	-1.820	-1.614	-2.661
C13	-2.210	-2.789	-2.036
C14	-1.530	-3.218	-0.899
C15	-0.477	-2.475	-0.391
H16	0.349	1.214	-1.090
H17	2.445	2.256	-0.109
H18	2.881	0.662	0.508
H19	1.214	3.757	1.499
H20	-0.338	3.652	3.628
H21	-0.865	1.164	4.289
H22	-0.449	0.036	-2.687
H23	-2.334	-1.277	-3.550
H24	-3.031	-3.370	-2.431
H25	-1.823	-4.133	-0.404
H26	0.060	-2.784	0.494

## Cc1ccc(-c2cc[nH]n2)cc1

Relaxed:
atom	x (Å)	y (Å)	z (Å)
C1	0.991	1.783	-3.356
C2	0.632	1.115	-2.060
C3	1.622	0.723	-1.156
C4	1.299	0.081	0.030
C5	-0.032	-0.188	0.352
C6	-0.378	-0.860	1.610
C7	-1.662	-1.179	2.117
C8	-1.424	-1.794	3.322
N9	-0.082	-1.815	3.479
N10	0.577	-1.256	2.453
C11	-1.025	0.203	-0.546
C12	-0.695	0.846	-1.733
H13	1.912	2.356	-3.260
H14	1.141	1.046	-4.146
H15	0.201	2.459	-3.681
H16	2.660	0.927	-1.385
H17	2.074	-0.214	0.722
H18	-2.621	-0.987	1.672
H19	-2.087	-2.206	4.060
H20	0.442	-2.195	4.243
H21	-2.065	0.010	-0.322
H22	-1.481	1.145	-2.414

1.263 eV higher:
atom	x (Å)	y (Å)	z (Å)
C1	1.032	1.786	-3.377
C2	0.703	1.151	-2.053
C3	1.628	0.690	-1.133
C4	1.241	0.100	0.018
C5	-0.078	-0.093	0.342
C6	-0.370	-0.778	1.530
C7	-1.668	-1.163	2.103
C8	-1.415	-1.794	3.355
N9	-0.099	-1.800	3.490
N10	0.607	-1.311	2.436
C11	-1.046	0.235	-0.568
C12	-0.685	0.896	-1.779
H13	1.856	2.407	-3.240
H14	1.120	1.055	-4.224
H15	0.167	2.420	-3.659
H16	2.659	0.864	-1.411
H17	2.058	-0.222	0.703
H18	-2.601	-1.006	1.715
H19	-2.056	-2.190	3.973
H20	0.511	-2.171	4.239
H21	-2.076	-0.015	-0.309
H22	-1.505	1.181	-2.416